Conformers, computed (gas phase, atoms numbered as in the SMILES, hydrogens last, ±0.1 kcal/mol)

**O=Cc1cccc(C(=O)NCF)c1**

conformer  shape                                                                       energy above the lowest (kcal/mol)
1          O1-C2-C3-C4 179°; C6-C7-C8-O9 17°; C7-C8-N10-C11 -173°; C8-N10-C11-F12 92°  0.00
2          O1-C2-C3-C4 1°; C6-C7-C8-O9 138°; C7-C8-N10-C11 -10°; C8-N10-C11-F12 98°    2.28
3          O1-C2-C3-C4 180°; C6-C7-C8-O9 -37°; C7-C8-N10-C11 -8°; C8-N10-C11-F12 96°   2.83
4          O1-C2-C3-C4 178°; C6-C7-C8-O9 133°; C7-C8-N10-C11 -10°; C8-N10-C11-F12 97°  2.93
5          O1-C2-C3-C4 -1°; C6-C7-C8-O9 -133°; C7-C8-N10-C11 36°; C8-N10-C11-F12 72°   3.40

**Cc1coc(NN)c1NC[C@@H]1N[C@]2(S(C)(=O)=O)OCN[C@H]12**

conformer  shape                                                                                            energy above the lowest (kcal/mol)
1          O4-C5-N6-N7 -62°; C5-N6-N7-H27 33°; C5-C8-N9-C10 118°; C8-N9-C10-C11 -177°; N9-C10-C11-N12 44°   0.00
2          O4-C5-N6-N7 146°; C5-N6-N7-H27 -85°; C5-C8-N9-C10 108°; C8-N9-C10-C11 178°; N9-C10-C11-N12 45°   2.32
3          O4-C5-N6-N7 -82°; C5-N6-N7-H27 -26°; C5-C8-N9-C10 -59°; C8-N9-C10-C11 -171°; N9-C10-C11-N12 42°  2.53
4          O4-C5-N6-N7 53°; C5-N6-N7-H27 -86°; C5-C8-N9-C10 -106°; C8-N9-C10-C11 178°; N9-C10-C11-N12 167°  4.41
5          O4-C5-N6-N7 84°; C5-N6-N7-H27 -34°; C5-C8-N9-C10 -46°; C8-N9-C10-C11 159°; N9-C10-C11-N12 44°    4.80

**N[C@@H]1CC[C@H](CO)C1=O**

conformer  shape                                                                                  energy above the lowest (kcal/mol)
1          H10-N1-C2-C3 174°; C4-C5-C6-O7 180°; C5-C6-O7-H20 48°; hydrogen bond O7-H···O9 2.06 Å  0.00
2          H10-N1-C2-C3 172°; C4-C5-C6-O7 177°; C5-C6-O7-H20 54°; hydrogen bond O7-H···O9 2.10 Å  0.09
3          H10-N1-C2-C3 57°; C4-C5-C6-O7 -53°; C5-C6-O7-H20 -170°                                 1.02
4          H10-N1-C2-C3 173°; C4-C5-C6-O7 65°; C5-C6-O7-H20 70°                                   2.07
5          H10-N1-C2-C3 172°; C4-C5-C6-O7 65°; C5-C6-O7-H20 180°                                  2.35

**CC#CCC(=O)/C=C/OC(C)=O**

conformer  shape                                                                         energy above the lowest (kcal/mol)
1          C3-C4-C5-O6 -119°; C4-C5-C7-C8 0°; C7-C8-O9-C10 179°; C8-O9-C10-C11 180°      0.00
2          C3-C4-C5-O6 118°; C4-C5-C7-C8 0°; C7-C8-O9-C10 -180°; C8-O9-C10-C11 -180°     0.03
3          C3-C4-C5-O6 133°; C4-C5-C7-C8 -177°; C7-C8-O9-C10 -180°; C8-O9-C10-C11 -180°  0.28
4          C3-C4-C5-O6 135°; C4-C5-C7-C8 -177°; C7-C8-O9-C10 -180°; C8-O9-C10-C11 -180°  0.28
5          C3-C4-C5-O6 132°; C4-C5-C7-C8 -178°; C7-C8-O9-C10 179°; C8-O9-C10-C11 179°    0.29

**CC#CCC(=O)/C=C\OC(C)=O**

conformer  shape                                                                       energy above the lowest (kcal/mol)
1          C3-C4-C5-O6 121°; C4-C5-C7-C8 -12°; C7-C8-O9-C10 155°; C8-O9-C10-C11 -178°  0.00
2          C3-C4-C5-O6 -117°; C4-C5-C7-C8 10°; C7-C8-O9-C10 -161°; C8-O9-C10-C11 178°  0.03
3          C3-C4-C5-O6 -118°; C4-C5-C7-C8 10°; C7-C8-O9-C10 -159°; C8-O9-C10-C11 178°  0.04
4          C3-C4-C5-O6 0°; C4-C5-C7-C8 0°; C7-C8-O9-C10 179°; C8-O9-C10-C11 -180°      1.27

**OC/C=C/c1ccc(C(F)(F)F)cc1**

conformer  shape                                                                     energy above the lowest (kcal/mol)
1          H15-O1-C2-C3 -58°; O1-C2-C3-C4 121°; C3-C4-C5-C6 9°; C7-C8-C9-F10 -143°   0.00
2          H15-O1-C2-C3 -65°; O1-C2-C3-C4 -6°; C3-C4-C5-C6 -17°; C7-C8-C9-F10 22°    0.25
3          H15-O1-C2-C3 179°; O1-C2-C3-C4 0°; C3-C4-C5-C6 -13°; C7-C8-C9-F10 23°     0.48
4          H15-O1-C2-C3 170°; O1-C2-C3-C4 127°; C3-C4-C5-C6 165°; C7-C8-C9-F10 -38°  1.06
5          H15-O1-C2-C3 69°; O1-C2-C3-C4 116°; C3-C4-C5-C6 13°; C7-C8-C9-F10 95°     1.46